Calculated conformers (gas phase, atoms numbered as in the SMILES, hydrogens last, from a machine-learned potential, ±0.1 kcal/mol):

CS(=O)(=O)CNC(=O)NCS(C)(=O)=O:

{"conformer": "1", "shape": "C1-S2-C5-N6 -103°; S2-C5-N6-C7 71°; C5-N6-C7-O8 14°; N6-C7-N9-C10 169°; C7-N9-C10-S11 -100°", "delta_e_kcal_per_mol": 0.00}
{"conformer": "2", "shape": "C1-S2-C5-N6 -72°; S2-C5-N6-C7 94°; C5-N6-C7-O8 10°; N6-C7-N9-C10 -170°; C7-N9-C10-S11 94°", "delta_e_kcal_per_mol": 0.26}
{"conformer": "3", "shape": "C1-S2-C5-N6 -70°; S2-C5-N6-C7 97°; C5-N6-C7-O8 12°; N6-C7-N9-C10 163°; C7-N9-C10-S11 -92°", "delta_e_kcal_per_mol": 1.56}
{"conformer": "4", "shape": "C1-S2-C5-N6 35°; S2-C5-N6-C7 77°; C5-N6-C7-O8 170°; N6-C7-N9-C10 -160°; C7-N9-C10-S11 85°; hydrogen bond N9-H···O4 1.95 Å", "delta_e_kcal_per_mol": 2.90}

CSCNC(=O)NCC(=O)O:

{"conformer": "1", "shape": "C1-S2-C3-N4 67°; S2-C3-N4-C5 -99°; C3-N4-C5-O6 -15°; N4-C5-N7-C8 -168°; C5-N7-C8-C9 71°", "delta_e_kcal_per_mol": 0.00}
{"conformer": "2", "shape": "C1-S2-C3-N4 -65°; S2-C3-N4-C5 98°; C3-N4-C5-O6 14°; N4-C5-N7-C8 -169°; C5-N7-C8-C9 159°", "delta_e_kcal_per_mol": 0.31}
{"conformer": "3", "shape": "C1-S2-C3-N4 68°; S2-C3-N4-C5 -97°; C3-N4-C5-O6 -17°; N4-C5-N7-C8 173°; C5-N7-C8-C9 78°; hydrogen bond O11-H···O6 1.74 Å", "delta_e_kcal_per_mol": 0.71}
{"conformer": "4", "shape": "C1-S2-C3-N4 45°; S2-C3-N4-C5 63°; C3-N4-C5-O6 176°; N4-C5-N7-C8 -166°; C5-N7-C8-C9 69°", "delta_e_kcal_per_mol": 0.78}
{"conformer": "5", "shape": "C1-S2-C3-N4 -65°; S2-C3-N4-C5 100°; C3-N4-C5-O6 13°; N4-C5-N7-C8 169°; C5-N7-C8-C9 -120°", "delta_e_kcal_per_mol": 0.89}

CSCNC(=O)NCC(C)(C)C:

{"conformer": "1", "shape": "C1-S2-C3-N4 -65°; S2-C3-N4-C5 98°; C3-N4-C5-O6 14°; N4-C5-N7-C8 -170°; C5-N7-C8-C9 -106°", "delta_e_kcal_per_mol": 0.00}
{"conformer": "2", "shape": "C1-S2-C3-N4 -66°; S2-C3-N4-C5 96°; C3-N4-C5-O6 13°; N4-C5-N7-C8 -172°; C5-N7-C8-C9 95°", "delta_e_kcal_per_mol": 0.04}
{"conformer": "3", "shape": "C1-S2-C3-N4 57°; S2-C3-N4-C5 80°; C3-N4-C5-O6 155°; N4-C5-N7-C8 -173°; C5-N7-C8-C9 96°", "delta_e_kcal_per_mol": 0.42}
{"conformer": "4", "shape": "C1-S2-C3-N4 57°; S2-C3-N4-C5 82°; C3-N4-C5-O6 153°; N4-C5-N7-C8 -176°; C5-N7-C8-C9 -107°", "delta_e_kcal_per_mol": 0.77}
{"conformer": "5", "shape": "C1-S2-C3-N4 -66°; S2-C3-N4-C5 98°; C3-N4-C5-O6 13°; N4-C5-N7-C8 -16°; C5-N7-C8-C9 109°", "delta_e_kcal_per_mol": 1.11}

CSCNC(=O)NCCc1ccccc1:

{"conformer": "1", "shape": "C1-S2-C3-N4 -73°; S2-C3-N4-C5 95°; C3-N4-C5-O6 11°; N4-C5-N7-C8 166°; C5-N7-C8-C9 -77°", "delta_e_kcal_per_mol": 0.00}
{"conformer": "2", "shape": "C1-S2-C3-N4 -63°; S2-C3-N4-C5 99°; C3-N4-C5-O6 6°; N4-C5-N7-C8 -24°; C5-N7-C8-C9 111°", "delta_e_kcal_per_mol": 0.15}
{"conformer": "3", "shape": "C1-S2-C3-N4 -66°; S2-C3-N4-C5 97°; C3-N4-C5-O6 13°; N4-C5-N7-C8 -167°; C5-N7-C8-C9 -172°", "delta_e_kcal_per_mol": 0.63}
{"conformer": "4", "shape": "C1-S2-C3-N4 -66°; S2-C3-N4-C5 98°; C3-N4-C5-O6 16°; N4-C5-N7-C8 175°; C5-N7-C8-C9 154°", "delta_e_kcal_per_mol": 1.22}
{"conformer": "5", "shape": "C1-S2-C3-N4 -67°; S2-C3-N4-C5 96°; C3-N4-C5-O6 15°; N4-C5-N7-C8 174°; C5-N7-C8-C9 -77°", "delta_e_kcal_per_mol": 1.31}

CSCNC(=O)NCF:

{"conformer": "1", "shape": "C1-S2-C3-N4 -66°; S2-C3-N4-C5 99°; C3-N4-C5-O6 11°; N4-C5-N7-C8 -166°; C5-N7-C8-F9 83°", "delta_e_kcal_per_mol": 0.00}
{"conformer": "2", "shape": "C1-S2-C3-N4 -66°; S2-C3-N4-C5 100°; C3-N4-C5-O6 6°; N4-C5-N7-C8 -5°; C5-N7-C8-F9 74°", "delta_e_kcal_per_mol": 0.25}
{"conformer": "3", "shape": "C1-S2-C3-N4 64°; S2-C3-N4-C5 -101°; C3-N4-C5-O6 -6°; N4-C5-N7-C8 3°; C5-N7-C8-F9 -73°", "delta_e_kcal_per_mol": 0.25}
{"conformer": "4", "shape": "C1-S2-C3-N4 -171°; S2-C3-N4-C5 81°; C3-N4-C5-O6 165°; N4-C5-N7-C8 -172°; C5-N7-C8-F9 82°", "delta_e_kcal_per_mol": 2.85}
{"conformer": "5", "shape": "C1-S2-C3-N4 -69°; S2-C3-N4-C5 -179°; C3-N4-C5-O6 162°; N4-C5-N7-C8 -168°; C5-N7-C8-F9 85°", "delta_e_kcal_per_mol": 3.75}

CSCNC(=O)NCO:

{"conformer": "1", "shape": "C1-S2-C3-N4 66°; S2-C3-N4-C5 -100°; C3-N4-C5-O6 -10°; N4-C5-N7-C8 170°; C5-N7-C8-O9 -62°; hydrogen bond O9-H···O6 2.28 Å", "delta_e_kcal_per_mol": 0.00}
{"conformer": "2", "shape": "C1-S2-C3-N4 57°; S2-C3-N4-C5 77°; C3-N4-C5-O6 164°; N4-C5-N7-C8 -174°; C5-N7-C8-O9 62°; hydrogen bond O9-H···O6 2.23 Å", "delta_e_kcal_per_mol": 0.68}
{"conformer": "3", "shape": "C1-S2-C3-N4 67°; S2-C3-N4-C5 -105°; C3-N4-C5-O6 -5°; N4-C5-N7-C8 -27°; C5-N7-C8-O9 76°; hydrogen bond N4-H···O9 2.16 Å", "delta_e_kcal_per_mol": 2.53}
{"conformer": "4", "shape": "C1-S2-C3-N4 172°; S2-C3-N4-C5 93°; C3-N4-C5-O6 10°; N4-C5-N7-C8 -171°; C5-N7-C8-O9 63°; hydrogen bond O9-H···O6 2.28 Å", "delta_e_kcal_per_mol": 2.95}